Conformers, calculated (gas phase, atoms numbered as in the SMILES, hydrogens last, machine-learned potential, ±0.4 kJ/mol)

**CC(C)(C)c1cnnc(F)n1**

conformer  shape              relative energy (kJ/mol)
1          C1-C2-C5-C6 0°     0.00
2          C1-C2-C5-C6 -179°  2.15

**CS[C@@H]1CCC[C@@H]1N[N+](=O)[O-]**

conformer  shape                                                  relative energy (kJ/mol)
1          C1-S2-C3-C4 -175°; C6-C7-N8-N9 89°; C7-N8-N9-O10 159°  0.00
2          C1-S2-C3-C4 -82°; C6-C7-N8-N9 180°; C7-N8-N9-O10 158°  5.79
3          C1-S2-C3-C4 -164°; C6-C7-N8-N9 159°; C7-N8-N9-O10 22°  7.68
4          C1-S2-C3-C4 -52°; C6-C7-N8-N9 88°; C7-N8-N9-O10 -22°   8.87
5          C1-S2-C3-C4 60°; C6-C7-N8-N9 90°; C7-N8-N9-O10 -23°    9.27